Computed vibrations (gas phase, harmonic)

C#CC[C@H]1O[C@H]1Oc1ccccc1, C11H10O2:

Frequencies (harmonic, cm-1): 33, 47, 55, 105, 155, 196, 265, 327, 335, 373, 419, 463, 493, 520, 602, 627, 635, 647, 661, 703, 766, 819, 835, 840, 867, 913, 956, 970, 981, 1000, 1018, 1046, 1065, 1089, 1104, 1152, 1172, 1193, 1195, 1241, 1262, 1302, 1325, 1333, 1360, 1396, 1479, 1492, 1510, 1535, 1641, 1653, 2180, 3062, 3120, 3140, 3152, 3186, 3193, 3206, 3212, 3216, 3464
Zero-point energy: 474.3 kJ/mol
Entropy at 298.15 K (vibrations below 60 cm^-1 counted as 60): 447.7 J/(mol K)
Rotational constants (GHz): 2.100, 0.395, 0.344

C#CC[C@H]1O[C@@H]1c1ccc(C(F)(F)F)cc1, C12H9F3O:

Frequencies (harmonic, cm-1): 5, 31, 37, 66, 89, 135, 160, 209, 232, 279, 316, 335, 392, 401, 412, 434, 478, 503, 536, 585, 610, 641, 651, 661, 663, 752, 769, 826, 841, 858, 868, 908, 963, 975, 983, 997, 1036, 1070, 1091, 1118, 1124, 1151, 1177, 1201, 1206, 1225, 1242, 1277, 1323, 1332, 1340, 1359, 1378, 1441, 1481, 1499, 1564, 1632, 1672, 2180, 3053, 3097, 3128, 3135, 3183, 3198, 3212, 3216, 3463
Zero-point energy: 474.9 kJ/mol
Entropy at 298.15 K (vibrations below 60 cm^-1 counted as 60): 504.3 J/(mol K)
Rotational constants (GHz): 1.300, 0.207, 0.196

C#CC[C@H]1O[C@@H]1c1cccs1, C9H8OS:

Frequencies (harmonic, cm-1): 27, 52, 87, 122, 168, 277, 307, 332, 335, 442, 496, 525, 584, 605, 650, 660, 709, 759, 790, 842, 853, 868, 888, 920, 963, 976, 1052, 1067, 1097, 1118, 1143, 1173, 1228, 1260, 1279, 1325, 1375, 1392, 1471, 1480, 1506, 1582, 2180, 3052, 3096, 3128, 3141, 3218, 3231, 3256, 3464
Zero-point energy: 374.2 kJ/mol
Entropy at 298.15 K (vibrations below 60 cm^-1 counted as 60): 425.7 J/(mol K)
Rotational constants (GHz): 1.920, 0.533, 0.460